**Computed conformers of CC(C)(CCN)n1cccn1 (gas phase, atoms numbered as in the SMILES, hydrogens last, machine-learned potential, ±0.004 eV)**

conformer  shape                                                                      relative energy (eV)
1          C1-C2-C4-C5 -177°; C2-C4-C5-N6 174°; C4-C5-N6-H22 178°; C1-C2-N7-C8 -115°  0.000
2          C1-C2-C4-C5 -62°; C2-C4-C5-N6 -173°; C4-C5-N6-H22 -57°; C1-C2-N7-C8 -3°    0.010
3          C1-C2-C4-C5 -47°; C2-C4-C5-N6 -52°; C4-C5-N6-H22 -169°; C1-C2-N7-C8 -13°   0.028
4          C1-C2-C4-C5 -62°; C2-C4-C5-N6 -178°; C4-C5-N6-H22 68°; C1-C2-N7-C8 -171°   0.054
5          C1-C2-C4-C5 -65°; C2-C4-C5-N6 -176°; C4-C5-N6-H22 175°; C1-C2-N7-C8 -175°  0.059